Electron affinities of radicals (computed, isolated molecules, 298.15 K, machine-learned potential, ±2 kJ/mol)

radical	anion	electron affinity (kJ/mol)
CC([N]C(=O)CBr)n1nnnc1C(=O)OC(C#N)S(C)(=O)=O	CC([N-]C(=O)CBr)n1nnnc1C(=O)OC(C#N)S(C)(=O)=O	421.0
CC(NC(=O)[CH]Br)n1nnnc1C(=O)OC(C#N)S(C)(=O)=O	CC(NC(=O)[CH-]Br)n1nnnc1C(=O)OC(C#N)S(C)(=O)=O	282.0
CC(NC(=O)CBr)n1nnnc1C(=O)O[C](C#N)S(C)(=O)=O	CC(NC(=O)CBr)n1nnnc1C(=O)O[C-](C#N)S(C)(=O)=O	385.9
[CH2]S(=O)(=O)C(C#N)OC(=O)c1nnnn1C(C)NC(=O)CBr	[CH2-]S(=O)(=O)C(C#N)OC(=O)c1nnnn1C(C)NC(=O)CBr	368.2
COC(=O)c1ccc2c(c1)[N]C=C2S	COC(=O)c1ccc2c(S)c[n-]c2c1	275.5
[C]#CC1CC(N(C)C)OC1=O	[C-]#CC1CC(N(C)C)OC1=O	327.3
C#C[C]1CC(N(C)C)OC1=O	C#C[C-]1CC(N(C)C)OC1=O	204.9
[CH2]S(=O)CC(S)CC=O	[CH2-]S(=O)CC(S)CC=O	209.0
CS(=O)[CH]C(S)CC=O	CS(=O)[CH-]C(S)CC=O	217.8
CS(=O)CC([S])CC=O	CS(=O)CC([S-])CC=O	269.9
CS(=O)CC(S)[CH]C=O	CS(=O)CC(S)[CH-]C=O	245.5
O=C1[N]C(C(F)(F)F)C1B(O)O	O=C1[N-]C(C(F)(F)F)C1B(O)O	354.8
O=C1NC(C(F)(F)F)[C]1B(O)O	O=C1NC(C(F)(F)F)[C-]1B(O)O	280.5
[O]B(O)C1C(=O)NC1C(F)(F)F	O=C1NC(C(F)(F)F)C1B([O-])O	354.8
CSC[N]C(=O)CF	CSC[N-]C(=O)CF	311.7
CSCNC(=O)[CH]F	CSCNC(=O)[CH-]F	166.1
[NH]C(=O)c1cccc2cc(S)[nH]c12	[NH-]C(=O)c1cccc2cc(S)[nH]c12	323.7
NC(=O)c1cccc2cc([S])[nH]c12	NC(=O)c1cccc2cc([S-])[nH]c12	241.5
NC(=O)c1cccc2c1[N]C(S)=C2	NC(=O)c1cccc2cc(S)[n-]c12	293.2
Cc1nnn([Si](C)(C)[C](C#N)[Si](C)(C)CBr)n1	Cc1nnn([Si](C)(C)[C-](C#N)[Si](C)(C)CBr)n1	307.8
C=CC1=C[N]c2cc(N)ccc21	C=Cc1c[n-]c2cc(N)ccc12	214.6
C=Cc1c[nH]c2cc([NH])ccc12	C=Cc1c[nH]c2cc([NH-])ccc12	151.4
CC(=O)C=C([O])C(N)=O	CC(=O)C=C([O-])C(N)=O	311.1
CC(=O)C=C(O)C([NH])=O	CC(=O)C=C(O)C([NH-])=O	362.1
COC(=O)[C]1CCCCCC2CC12	COC(=O)[C-]1CCCCCC2CC12	150.8